# Effects of one substituent (calculated, gas phase, 298.15 K, machine-learned potential, ±0.5 kcal/mol)

## Bond dissociation enthalpy

substituent	molecule	product	bond dissociation enthalpy (kcal/mol)
H	CC(C)OC(=O)COC(F)(F)F	CC(C)O[C]=O + [CH2]OC(F)(F)F	89.1
mercapto	CC(CS)OC(=O)COC(F)(F)F	CC(CS)O[C]=O + [CH2]OC(F)(F)F	89.1
methoxy	COCC(C)OC(=O)COC(F)(F)F	COCC(C)O[C]=O + [CH2]OC(F)(F)F	89.1
trimethylsilyl	CC(C[Si](C)(C)C)OC(=O)COC(F)(F)F	CC(C[Si](C)(C)C)O[C]=O + [CH2]OC(F)(F)F	89.2
2-hydroxyethyl	CC(CCCO)OC(=O)COC(F)(F)F	CC(CCCO)O[C]=O + [CH2]OC(F)(F)F	89.2
chloro	CC(CCl)OC(=O)COC(F)(F)F	CC(CCl)O[C]=O + [CH2]OC(F)(F)F	89.6

substituent	molecule	product	bond dissociation enthalpy (kcal/mol)
vinyl	C=CCC(C=C)OC(C)=O	C=CC[C](C=C)OC(C)=O + [H]	84.4
4-aminophenyl	C=CCC(OC(C)=O)c1ccc(N)cc1	C=CC[C](OC(C)=O)c1ccc(N)cc1 + [H]	88.3
cyano	C=CCC(C#N)OC(C)=O	C=CC[C](C#N)OC(C)=O + [H]	92.9
H	C=CCCOC(C)=O	C=CC[CH]OC(C)=O + [H]	98.3
methyl	C=CCC(C)OC(C)=O	C=CC[C](C)OC(C)=O + [H]	99.7
ethyl	C=CCC(CC)OC(C)=O	C=CC[C](CC)OC(C)=O + [H]	99.8
fluoro	C=CCC(F)OC(C)=O	C=CC[C](F)OC(C)=O + [H]	101.9

## Deprotonation enthalpy

substituent	molecule	product	deprotonation enthalpy (kcal/mol)
hydroxymethyl	CC(N)CCO	CC([NH-])CCO	378.9
cyano	CC(N)CC#N	CC([NH-])CC#N	381.8
trifluoromethyl	CC(N)CC(F)(F)F	CC([NH-])CC(F)(F)F	386.9
acetoxy	CC(=O)OCC(C)N	CC(=O)OCC(C)[NH-]	388.5
fluoromethyl	CC(N)CCF	CC([NH-])CCF	390.0
vinyl	C=CCC(C)N	C=CCC(C)[NH-]	391.6
methoxymethyl	COCCC(C)N	COCCC(C)[NH-]	393.0
methyl	CCC(C)N	CCC(C)[NH-]	394.2